**Reaction enthalpies from bond strengths (computed, isolated molecules, 298.15 K, bond dissociation enthalpies in kcal/mol, ±0.5 kcal/mol)**

O=C(O)CCCCCS + chloromethane (CCl) → CCCCC(=O)O + SCCCl; broken C-C in O=C(O)CCCCCS 88.1, C-Cl in chloromethane (CCl) 83.6; formed C-C in CCCCC(=O)O 89.6, C-Cl in SCCCl 83.9; ΔH 171.7 - 173.5 = -1.8 kcal/mol